## Computed proton affinities of CC(=O)Oc1cccc(N(C)C)n1 (isolated molecules, 298.15 K, machine-learned potential, ±0.6 kcal/mol)

| ion formed | atom | proton affinity (kcal/mol) |
| --- | --- | --- |
| CC(=O)Oc1cccc(N(C)C)[nH+]1 | N | 233.7 |
| CC(=O)Oc1cccc([NH+](C)C)n1 | N | 223.1 |
| CC(=O)[OH+]c1cccc(N(C)C)n1 | O | 190.3 |